**Reaction enthalpies from bond strengths, computed (isolated molecules, 298.15 K, bond dissociation enthalpies in kJ/mol, from a machine-learned potential, ±2 kJ/mol)**

C#CCC(=O)OCC=O + hydrogen sulfide (S) -> C#CCC(=O)OCS + formaldehyde (C=O)
Broken: C-C in C#CCC(=O)OCC=O 340, S-H in hydrogen sulfide (S) 380
Formed: C-S in C#CCC(=O)OCS 313, C-H in formaldehyde (C=O) 368
ΔH = 720 - 681 = 39 kJ/mol

CNC(C)c1conn1 + water (O) -> Oc1conn1 + CCNC
Broken: C-C in CNC(C)c1conn1 443, O-H in water (O) 496
Formed: C-O in Oc1conn1 493, C-H in CCNC 383
ΔH = 939 - 876 = 63 kJ/mol

N#CC(N)C(=O)NCN + hydrogen bromide (Br) -> NBr + CNC(=O)C(N)C#N
Broken: N-C in N#CC(N)C(=O)NCN 347, Br-H in hydrogen bromide (Br) 365
Formed: N-Br in NBr 218, C-H in CNC(=O)C(N)C#N 393
ΔH = 712 - 611 = 101 kJ/mol

C#CC=CCC(=O)O + chlorine (ClCl) -> O=C(O)Cl + C#CC=CCCl
Broken: C-C in C#CC=CCC(=O)O 310, Cl-Cl in chlorine (ClCl) 242
Formed: C-Cl in O=C(O)Cl 352, C-Cl in C#CC=CCCl 273
ΔH = 552 - 625 = -73 kJ/mol

CC(=O)C=CON=O + hydrogen fluoride (F) -> fluoromethane (CF) + O=CC=CON=O
Broken: C-C in CC(=O)C=CON=O 351, F-H in hydrogen fluoride (F) 570
Formed: C-F in fluoromethane (CF) 461, C-H in O=CC=CON=O 376
ΔH = 921 - 837 = 84 kJ/mol